Computed conformers (isolated molecules, atoms numbered as in the SMILES, hydrogens last, ±0.004 eV):

C=CO[C@@H](/C=C/C#CC)COC

| conformer | shape | ΔE (eV) |
| --- | --- | --- |
| 1 | C1-C2-O3-C4 -8°; C2-O3-C4-C5 82°; O3-C4-C5-C6 9°; O3-C4-C10-O11 72°; C4-C10-O11-C12 -175° | 0.000 |
| 2 | C1-C2-O3-C4 -6°; C2-O3-C4-C5 81°; O3-C4-C5-C6 12°; O3-C4-C10-O11 77°; C4-C10-O11-C12 -79° | 0.022 |
| 3 | C1-C2-O3-C4 -8°; C2-O3-C4-C5 83°; O3-C4-C5-C6 9°; O3-C4-C10-O11 67°; C4-C10-O11-C12 79° | 0.043 |
| 4 | C1-C2-O3-C4 164°; C2-O3-C4-C5 158°; O3-C4-C5-C6 -4°; O3-C4-C10-O11 174°; C4-C10-O11-C12 178° | 0.047 |
| 5 | C1-C2-O3-C4 -8°; C2-O3-C4-C5 83°; O3-C4-C5-C6 1°; O3-C4-C10-O11 -81°; C4-C10-O11-C12 71° | 0.050 |

C=CO[C@@H](/C=C\C#CC)COC

| conformer | shape | ΔE (eV) |
| --- | --- | --- |
| 1 | C1-C2-O3-C4 -2°; C2-O3-C4-C5 77°; O3-C4-C5-C6 -139°; O3-C4-C10-O11 69°; C4-C10-O11-C12 -176° | 0.000 |
| 2 | C1-C2-O3-C4 0°; C2-O3-C4-C5 78°; O3-C4-C5-C6 -131°; O3-C4-C10-O11 -177°; C4-C10-O11-C12 -72° | 0.008 |
| 3 | C1-C2-O3-C4 175°; C2-O3-C4-C5 156°; O3-C4-C5-C6 -158°; O3-C4-C10-O11 68°; C4-C10-O11-C12 -174° | 0.059 |
| 4 | C1-C2-O3-C4 -175°; C2-O3-C4-C5 73°; O3-C4-C5-C6 -122°; O3-C4-C10-O11 70°; C4-C10-O11-C12 -86° | 0.076 |
| 5 | C1-C2-O3-C4 1°; C2-O3-C4-C5 157°; O3-C4-C5-C6 -135°; O3-C4-C10-O11 -74°; C4-C10-O11-C12 81° | 0.090 |

C=CO[C@@H](/C=C/C#CC)NC(C)=O

| conformer | shape | ΔE (eV) |
| --- | --- | --- |
| 1 | C1-C2-O3-C4 -1°; C2-O3-C4-C5 162°; O3-C4-C5-C6 140°; O3-C4-N10-C11 121°; C4-N10-C11-C12 -176° | 0.000 |
| 2 | C1-C2-O3-C4 168°; C2-O3-C4-C5 168°; O3-C4-C5-C6 0°; O3-C4-N10-C11 99°; C4-N10-C11-C12 -176° | 0.008 |
| 3 | C1-C2-O3-C4 166°; C2-O3-C4-C5 169°; O3-C4-C5-C6 0°; O3-C4-N10-C11 99°; C4-N10-C11-C12 -179° | 0.011 |
| 4 | C1-C2-O3-C4 -11°; C2-O3-C4-C5 85°; O3-C4-C5-C6 5°; O3-C4-N10-C11 86°; C4-N10-C11-C12 -173° | 0.048 |
| 5 | C1-C2-O3-C4 -10°; C2-O3-C4-C5 84°; O3-C4-C5-C6 6°; O3-C4-N10-C11 72°; C4-N10-C11-C12 16° | 0.091 |

C=CO[C@@H](/C=C\C#CC)NC(C)=O

| conformer | shape | ΔE (eV) |
| --- | --- | --- |
| 1 | C1-C2-O3-C4 -1°; C2-O3-C4-C5 164°; O3-C4-C5-C6 -172°; O3-C4-N10-C11 123°; C4-N10-C11-C12 170° | 0.000 |
| 2 | C1-C2-O3-C4 -1°; C2-O3-C4-C5 164°; O3-C4-C5-C6 -171°; O3-C4-N10-C11 122°; C4-N10-C11-C12 174° | 0.004 |
| 3 | C1-C2-O3-C4 171°; C2-O3-C4-C5 170°; O3-C4-C5-C6 -169°; O3-C4-N10-C11 109°; C4-N10-C11-C12 174° | 0.049 |
| 4 | C1-C2-O3-C4 -3°; C2-O3-C4-C5 81°; O3-C4-C5-C6 -132°; O3-C4-N10-C11 75°; C4-N10-C11-C12 13° | 0.111 |
| 5 | C1-C2-O3-C4 -166°; C2-O3-C4-C5 76°; O3-C4-C5-C6 -114°; O3-C4-N10-C11 90°; C4-N10-C11-C12 -172° | 0.141 |

C=CO[C@@H](/C=C/C#CC)Oc1ccccc1

| conformer | shape | ΔE (eV) |
| --- | --- | --- |
| 1 | C1-C2-O3-C4 177°; C2-O3-C4-C5 -61°; O3-C4-C5-C6 135°; O3-C4-O10-C11 74°; C4-O10-C11-C12 166° | 0.000 |
| 2 | C1-C2-O3-C4 177°; C2-O3-C4-C5 -61°; O3-C4-C5-C6 133°; O3-C4-O10-C11 73°; C4-O10-C11-C12 167° | 0.000 |
| 3 | C1-C2-O3-C4 5°; C2-O3-C4-C5 165°; O3-C4-C5-C6 125°; O3-C4-O10-C11 143°; C4-O10-C11-C12 -153° | 0.022 |
| 4 | C1-C2-O3-C4 -6°; C2-O3-C4-C5 88°; O3-C4-C5-C6 -125°; O3-C4-O10-C11 76°; C4-O10-C11-C12 -8° | 0.033 |
| 5 | C1-C2-O3-C4 5°; C2-O3-C4-C5 167°; O3-C4-C5-C6 -116°; O3-C4-O10-C11 145°; C4-O10-C11-C12 25° | 0.047 |

C=CO[C@@H](/C=C/C#CC)c1ccc(F)cc1

| conformer | shape | ΔE (eV) |
| --- | --- | --- |
| 1 | C1-C2-O3-C4 3°; C2-O3-C4-C5 165°; O3-C4-C5-C6 0°; O3-C4-C10-C11 143° | 0.000 |
| 2 | C1-C2-O3-C4 -7°; C2-O3-C4-C5 82°; O3-C4-C5-C6 6°; O3-C4-C10-C11 108° | 0.025 |
| 3 | C1-C2-O3-C4 -1°; C2-O3-C4-C5 77°; O3-C4-C5-C6 -130°; O3-C4-C10-C11 171° | 0.029 |
| 4 | C1-C2-O3-C4 0°; C2-O3-C4-C5 77°; O3-C4-C5-C6 -131°; O3-C4-C10-C11 -37° | 0.034 |
| 5 | C1-C2-O3-C4 0°; C2-O3-C4-C5 77°; O3-C4-C5-C6 -131°; O3-C4-C10-C11 144° | 0.034 |